**Effects of one substituent, computed (isolated molecules, 298.15 K, from a machine-learned potential, ±0.03 eV)**

**Bond dissociation enthalpy**

substituent	molecule	product	bond dissociation enthalpy (eV)
methoxycarbonyl	COC(=O)CNC(=O)OCCc1ccccc1	COC(=O)[CH]NC(=O)OCCc1ccccc1 + [H]	3.672
aminomethyl	NCCNC(=O)OCCc1ccccc1	NC[CH]NC(=O)OCCc1ccccc1 + [H]	4.016
cyclopropyl	O=C(NCC1CC1)OCCc1ccccc1	O=C(N[CH]C1CC1)OCCc1ccccc1 + [H]	4.059
methylthio	CSCNC(=O)OCCc1ccccc1	CS[CH]NC(=O)OCCc1ccccc1 + [H]	4.061
dimethylamino	CN(C)CNC(=O)OCCc1ccccc1	CN(C)[CH]NC(=O)OCCc1ccccc1 + [H]	4.070
ethyl	CCCNC(=O)OCCc1ccccc1	CC[CH]NC(=O)OCCc1ccccc1 + [H]	4.072
trifluoromethyl	O=C(NCC(F)(F)F)OCCc1ccccc1	O=C(N[CH]C(F)(F)F)OCCc1ccccc1 + [H]	4.136
fluoro	O=C(NCF)OCCc1ccccc1	O=C(N[CH]F)OCCc1ccccc1 + [H]	4.318

substituent	molecule	product	bond dissociation enthalpy (eV)
ethynyl	C#CCOC(=O)NCNC(C)=O	C#C[CH]OC(=O)NCNC(C)=O + [H]	3.783
cyano	CC(=O)NCNC(=O)OCC#N	CC(=O)NCNC(=O)O[CH]C#N + [H]	3.926
formyl	CC(=O)NCNC(=O)OCC=O	CC(=O)NCNC(=O)O[CH]C=O + [H]	3.991
carbamoyl	CC(=O)NCNC(=O)OCC(N)=O	CC(=O)NCNC(=O)O[CH]C(N)=O + [H]	4.026
methoxycarbonyl	COC(=O)COC(=O)NCNC(C)=O	COC(=O)[CH]OC(=O)NCNC(C)=O + [H]	4.050
methyl	CCOC(=O)NCNC(C)=O	C[CH]OC(=O)NCNC(C)=O + [H]	4.241
methoxy	COCOC(=O)NCNC(C)=O	CO[CH]OC(=O)NCNC(C)=O + [H]	4.279
hydroxymethyl	CC(=O)NCNC(=O)OCCO	CC(=O)NCNC(=O)O[CH]CO + [H]	4.297

**Deprotonation enthalpy**

substituent	molecule	product	deprotonation enthalpy (eV)
nitro	O=[N+]([O-])C1CN(CO)CCO1	O=[N+]([O-])[C-]1CN(CO)CCO1	15.345
formyl	O=CC1CN(CO)CCO1	O=C[C-]1CN(CO)CCO1	15.624
acetyl	CC(=O)C1CN(CO)CCO1	CC(=O)[C-]1CN(CO)CCO1	15.787
carboxy	O=C(O)C1CN(CO)CCO1	O=C(O)[C-]1CN(CO)CCO1	15.873
cyano	N#CC1CN(CO)CCO1	N#C[C-]1CN(CO)CCO1	15.886
methylsulfonyl	CS(=O)(=O)C1CN(CO)CCO1	CS(=O)(=O)[C-]1CN(CO)CCO1	15.892
methoxycarbonyl	COC(=O)C1CN(CO)CCO1	COC(=O)[C-]1CN(CO)CCO1	15.978
carbamoyl	NC(=O)C1CN(CO)CCO1	NC(=O)[C-]1CN(CO)CCO1	16.164